# Computed bond strengths (isolated molecules, 298.15 K, from a machine-learned potential, ±3 kJ/mol)

## COC1CC2CNCN(C(C)=O)C2CS1

{"bond": "C-H", "radicals_formed": "[CH2]C(=O)N1CNCC2CC(OC)SCC21 + [H]", "bond_dissociation_enthalpy_kj_per_mol": 414}
{"bond": "C-H", "radicals_formed": "COC1[CH]C2CNCN(C(C)=O)C2CS1 + [H]", "bond_dissociation_enthalpy_kj_per_mol": 414}
{"bond": "C-H", "radicals_formed": "[CH2]OC1CC2CNCN(C(C)=O)C2CS1 + [H]", "bond_dissociation_enthalpy_kj_per_mol": 408}
{"bond": "N-H", "radicals_formed": "COC1CC2C[N]CN(C(C)=O)C2CS1 + [H]", "bond_dissociation_enthalpy_kj_per_mol": 408}
{"bond": "C-H", "radicals_formed": "COC1CC2CNCN(C(C)=O)[C]2CS1 + [H]", "bond_dissociation_enthalpy_kj_per_mol": 403}
{"bond": "C-H", "radicals_formed": "COC1CC2[CH]NCN(C(C)=O)C2CS1 + [H]", "bond_dissociation_enthalpy_kj_per_mol": 402}
{"bond": "C-H", "radicals_formed": "COC1C[C]2CNCN(C(C)=O)C2CS1 + [H]", "bond_dissociation_enthalpy_kj_per_mol": 402}
{"bond": "C-H", "radicals_formed": "COC1CC2CNCN(C(C)=O)C2[CH]S1 + [H]", "bond_dissociation_enthalpy_kj_per_mol": 397}
{"bond": "C-H", "radicals_formed": "CO[C]1CC2CNCN(C(C)=O)C2CS1 + [H]", "bond_dissociation_enthalpy_kj_per_mol": 392}
{"bond": "C-H", "radicals_formed": "COC1CC2CN[CH]N(C(C)=O)C2CS1 + [H]", "bond_dissociation_enthalpy_kj_per_mol": 383}
{"bond": "C-N", "radicals_formed": "COC1CC2CNC[N]C2CS1 + C[C]=O", "bond_dissociation_enthalpy_kj_per_mol": 379}
{"bond": "C-C", "radicals_formed": "COC1CC2CNCN([C]=O)C2CS1 + [CH3]", "bond_dissociation_enthalpy_kj_per_mol": 359}
{"bond": "C-O", "radicals_formed": "C[O] + CC(=O)N1CNCC2C[CH]SCC21", "bond_dissociation_enthalpy_kj_per_mol": 345}
{"bond": "C-O", "radicals_formed": "[CH3] + CC(=O)N1CNCC2CC([O])SCC21", "bond_dissociation_enthalpy_kj_per_mol": 341}

## COC1CC2CSCN(CO)C21SCn1cccn1

{"bond": "C-H", "radicals_formed": "COC1CC2CSCN(CO)C21SCn1[c]ccn1 + [H]", "bond_dissociation_enthalpy_kj_per_mol": 504}
{"bond": "C-H", "radicals_formed": "COC1CC2CSCN(CO)C21SCn1c[c]cn1 + [H]", "bond_dissociation_enthalpy_kj_per_mol": 502}
{"bond": "C-H", "radicals_formed": "COC1CC2CSCN(CO)C21SCn1cc[c]n1 + [H]", "bond_dissociation_enthalpy_kj_per_mol": 485}
{"bond": "O-H", "radicals_formed": "COC1CC2CSCN(C[O])C21SCn1cccn1 + [H]", "bond_dissociation_enthalpy_kj_per_mol": 447}
{"bond": "C-H", "radicals_formed": "COC1[CH]C2CSCN(CO)C21SCn1cccn1 + [H]", "bond_dissociation_enthalpy_kj_per_mol": 425}
{"bond": "C-H", "radicals_formed": "[CH2]OC1CC2CSCN(CO)C21SCn1cccn1 + [H]", "bond_dissociation_enthalpy_kj_per_mol": 403}
{"bond": "C-H", "radicals_formed": "COC1CC2CSCN([CH]O)C21SCn1cccn1 + [H]", "bond_dissociation_enthalpy_kj_per_mol": 402}
{"bond": "C-H", "radicals_formed": "COC1C[C]2CSCN(CO)C21SCn1cccn1 + [H]", "bond_dissociation_enthalpy_kj_per_mol": 401}
{"bond": "C-O", "radicals_formed": "[CH2]N1CSCC2CC(OC)C21SCn1cccn1 + [OH]", "bond_dissociation_enthalpy_kj_per_mol": 390}
{"bond": "C-H", "radicals_formed": "COC1CC2CSCN(CO)C21S[CH]n1cccn1 + [H]", "bond_dissociation_enthalpy_kj_per_mol": 386}
{"bond": "C-H", "radicals_formed": "CO[C]1CC2CSCN(CO)C12SCn1cccn1 + [H]", "bond_dissociation_enthalpy_kj_per_mol": 375}
{"bond": "C-H", "radicals_formed": "COC1CC2CS[CH]N(CO)C21SCn1cccn1 + [H]", "bond_dissociation_enthalpy_kj_per_mol": 372}
{"bond": "C-N", "radicals_formed": "[CH2]SC12C(CSCN1CO)CC2OC + C1=C[N]N=C1", "bond_dissociation_enthalpy_kj_per_mol": 368}
{"bond": "C-H", "radicals_formed": "COC1CC2[CH]SCN(CO)C21SCn1cccn1 + [H]", "bond_dissociation_enthalpy_kj_per_mol": 364}
{"bond": "C-O", "radicals_formed": "C[O] + OCN1CSCC2C[CH]C21SCn1cccn1", "bond_dissociation_enthalpy_kj_per_mol": 346}
{"bond": "C-N", "radicals_formed": "COC1CC2CSC[N]C21SCn1cccn1 + [CH2]O", "bond_dissociation_enthalpy_kj_per_mol": 340}
{"bond": "C-O", "radicals_formed": "[CH3] + [O]C1CC2CSCN(CO)C12SCn1cccn1", "bond_dissociation_enthalpy_kj_per_mol": 331}
{"bond": "C-S", "radicals_formed": "COC1CC2CSCN(CO)[C]21 + [S]Cn1cccn1", "bond_dissociation_enthalpy_kj_per_mol": 298}
{"bond": "C-S", "radicals_formed": "COC1CC2CSCN(CO)C21[S] + [CH2]n1cccn1", "bond_dissociation_enthalpy_kj_per_mol": 287}